Distorted molecules: computed positions (pm) and forces (nN, ±0.014); atoms in the order of the SMILES, hydrogens last

CC(=O)N[C@@H]1O[C@@H]1C1CCC1:

Energy above the relaxed shape: 47 zJ

{"atoms": ["C", "C", "O", "N", "C", "O", "C", "C", "C", "C", "C", "H", "H", "H", "H", "H", "H", "H", "H", "H", "H", "H", "H", "H"],
 "positions": [[-265.3, 47.4, 255.4], [-259.6, 82.9, 108.7], [-357.0, 131.3, 53.0], [-140.3, 55.4, 46.5], [-125.1, 67.5, -93.7], [-91.7, -50.1, -164.5], [3.8, 56.4, -156.2], [132.2, 23.0, -84.4], [235.6, -59.9, -164.2], [270.1, -129.0, -33.0], [138.0, -76.6, 27.7], [-315.8, 130.8, 311.6], [-324.4, -42.8, 267.6], [-165.7, 29.9, 296.7], [-69.7, 11.3, 100.8], [-202.9, 132.9, -138.3], [17.3, 114.9, -250.6], [185.2, 119.1, -51.9], [311.6, -9.3, -222.7], [179.0, -130.9, -231.8], [357.7, -75.4, 13.8], [293.8, -235.0, -31.1], [62.6, -157.7, 13.9], [140.0, -43.1, 130.0]],
 "forces": [[-0.044, 1.431, 0.887], [-1.159, 0.275, 0.047], [1.1, -0.357, -0.098], [-1.408, 0.695, -0.228], [-1.531, 1.388, 0.646], [-0.318, -0.447, -0.796], [1.758, 0.878, -1.159], [1.07, 4.0, -1.052], [-2.305, -1.813, -1.613], [2.939, 1.244, 1.795], [-0.469, -3.502, -0.304], [0.88, -1.445, -1.014], [-0.151, -0.098, -0.031], [-0.213, 0.048, 0.135], [0.632, -0.38, 0.171], [0.809, -1.109, 0.711], [-0.029, -1.051, 1.175], [-1.367, -1.6, -0.622], [0.135, 0.1, 0.189], [0.997, 1.127, 0.956], [-1.292, -0.844, -0.558], [-0.381, -0.048, -0.114], [0.426, 1.212, 0.329], [-0.079, 0.296, 0.553]]}

Cl/C=C/C=C/C=C/c1ccncc1:

Energy above the relaxed shape: 25 zJ

{"atoms": ["Cl", "C", "C", "C", "C", "C", "C", "C", "C", "C", "N", "C", "C", "H", "H", "H", "H", "H", "H", "H", "H", "H", "H"],
 "positions": [[621.3, 294.5, 21.8], [484.2, 212.6, -42.0], [376.4, 184.3, 31.9], [261.7, 115.4, -22.4], [151.9, 85.8, 50.2], [37.3, 16.8, -3.4], [-71.9, -12.4, 69.7], [-191.3, -81.9, 22.5], [-295.1, -109.0, 111.8], [-408.7, -175.4, 67.3], [-426.3, -216.4, -58.3], [-326.7, -190.3, -143.9], [-209.7, -124.6, -109.4], [493.4, 186.4, -146.3], [374.1, 213.6, 136.2], [265.4, 86.5, -126.8], [148.1, 115.0, 154.6], [42.3, -12.0, -107.8], [-73.3, 17.5, 174.1], [-287.9, -81.1, 207.0], [-489.5, -196.9, 136.0], [-341.8, -223.8, -245.7], [-134.5, -107.2, -185.1]],
 "forces": [[-0.003, -0.005, -0.009], [0.063, 0.025, -0.031], [-0.061, -0.013, 0.052], [-0.051, -0.021, 0.03], [0.048, 0.038, 0.026], [0.018, 0.004, -0.038], [-0.038, 0.01, 0.084], [-0.109, -0.094, -0.124], [-0.4, -1.648, -5.685], [0.074, -0.013, -0.139], [-0.048, -0.038, -0.046], [-0.014, 0.012, 0.018], [0.098, 0.024, -0.049], [0.002, 0.002, 0.011], [0.004, -0.002, -0.02], [0.009, -0.008, -0.028], [0.0, -0.012, -0.01], [-0.004, 0.0, -0.002], [0.015, -0.002, -0.028], [0.44, 1.742, 5.946], [-0.005, 0.008, 0.016], [-0.004, 0.002, 0.019], [-0.033, -0.014, 0.01]]}

O=C[C@@H](F)/C=C\c1ccco1:

Energy above the relaxed shape: 63 zJ

{"atoms": ["O", "C", "C", "F", "C", "C", "C", "C", "C", "C", "O", "H", "H", "H", "H", "H", "H", "H"],
 "positions": [[-18.1, 171.6, 224.1], [-129.6, 147.5, 188.4], [-166.3, 26.5, 107.2], [-294.8, -8.3, 150.8], [-173.7, 56.0, -39.2], [-73.2, 25.9, -123.4], [51.2, -34.9, -98.2], [133.0, -30.3, 13.6], [255.0, -107.0, -26.0], [231.6, -139.3, -155.7], [110.1, -94.3, -197.7], [-214.5, 216.7, 212.9], [-99.9, -61.1, 128.9], [-263.9, 97.3, -72.7], [-97.4, 47.5, -228.6], [121.6, 18.5, 106.2], [340.9, -124.9, 33.1], [291.1, -199.6, -227.5]],
 "forces": [[1.244, 0.25, 0.407], [-1.013, 0.799, 0.126], [-0.631, -1.64, 0.115], [0.006, -0.034, -0.121], [2.863, -1.424, 1.614], [-3.591, 1.285, -2.176], [0.977, 2.381, 5.37], [2.638, -2.939, -2.502], [-4.195, 2.331, -0.612], [1.609, -1.478, -0.679], [2.147, -2.536, -3.278], [0.468, -0.724, -0.319], [-0.546, 1.435, -0.239], [-1.606, 0.964, -0.79], [0.681, -0.329, 0.587], [-0.717, 0.783, 1.088], [0.894, -0.33, 0.475], [-1.23, 1.202, 0.935]]}

CC(=O)[C@@H](F)CB(O)O:

Energy above the relaxed shape: 242 zJ

{"atoms": ["C", "C", "O", "C", "F", "C", "B", "O", "O", "H", "H", "H", "H", "H", "H", "H", "H"],
 "positions": [[-193.9, -140.2, -96.2], [-104.8, -22.5, -93.5], [-42.6, 25.3, -184.3], [-73.9, 31.5, 45.3], [-162.4, -34.5, 136.1], [77.2, 6.2, 89.5], [189.3, 98.7, 31.0], [300.1, 118.4, 101.5], [179.6, 148.0, -89.3], [-154.5, -223.5, -29.1], [-294.5, -119.7, -72.8], [-189.8, -179.7, -212.2], [-92.6, 134.4, 50.4], [97.5, -91.6, 78.3], [71.9, 22.9, 212.5], [301.6, 88.0, 189.2], [109.2, 135.5, -136.6]],
 "forces": [[2.3, -4.518, -5.787], [1.191, 0.119, 3.331], [-0.147, 0.277, -2.198], [1.603, -3.144, 1.523], [1.281, 1.143, -0.668], [-5.107, 5.562, 5.942], [-1.906, -2.088, 1.286], [2.481, 1.829, -1.359], [10.803, 4.184, 3.509], [-0.853, 2.006, -1.285], [-1.696, 0.533, 0.799], [-0.336, 1.305, 4.655], [-0.857, 2.333, 0.153], [1.315, -5.625, -0.729], [0.21, -0.671, -4.856], [-0.216, -0.967, 2.127], [-10.067, -2.275, -6.441]]}